Enthalpies of homolysis (computed, isolated molecules, 298.15 K, some bonds left out, ±0.02 eV):

FC(F)C=CC1CCC1

| bond | radicals formed | enthalpy of homolysis (eV) |
| --- | --- | --- |
| C-F | [F] + F[CH]C=CC1CCC1 | 4.573 |
| C-C | F[CH]F + [CH]=CC1CCC1 | 4.591 |
| C-C | [CH]=CC(F)F + [CH]1CCC1 | 4.496 |
| C-H | F[C](F)C=CC1CCC1 + [H] | 3.944 |
| C-H | FC(F)[C]=CC1CCC1 + [H] | 4.883 |
| C-H | FC(F)C=[C]C1CCC1 + [H] | 4.715 |
| C-H | FC(F)C=C[C]1CCC1 + [H] | 3.668 |
| C-H | FC(F)C=CC1[CH]CC1 + [H] | 4.367 |
| C-H | FC(F)C=CC1C[CH]C1 + [H] | 4.353 |

NCc1cocc1CN

| bond | radicals formed | enthalpy of homolysis (eV) |
| --- | --- | --- |
| C-N | [NH2] + [CH2]c1cocc1CN | 3.277 |
| C-C | [CH2]N + NCc1[c]coc1 | 4.516 |
| N-H | [NH]Cc1cocc1CN + [H] | 4.374 |
| C-H | N[CH]c1cocc1CN + [H] | 3.602 |
| C-H | NCc1[c]occ1CN + [H] | 5.172 |

O=S1(=O)CCC=C1[SiH3]

| bond | radicals formed | enthalpy of homolysis (eV) |
| --- | --- | --- |
| C-Si | O=S1(=O)[C]=CCC1 + [SiH3] | 4.606 |
| C-H | O=S1(=O)[CH]CC=C1[SiH3] + [H] | 4.311 |
| C-H | O=S1(=O)C[CH]C=C1[SiH3] + [H] | 3.684 |
| C-H | O=S1(=O)CC[C]=C1[SiH3] + [H] | 4.788 |
| Si-H | O=S1(=O)CCC=C1[SiH2] + [H] | 3.952 |

CSCNCC(C)(C)C

| bond | radicals formed | enthalpy of homolysis (eV) |
| --- | --- | --- |
| C-S | [CH3] + CC(C)(C)CNC[S] | 3.178 |
| C-S | C[S] + [CH2]NCC(C)(C)C | 2.904 |
| C-N | [CH2]SC + CC(C)(C)C[NH] | 3.284 |
| C-N | CSC[NH] + [CH2]C(C)(C)C | 3.647 |
| C-C | [CH2]NCSC + C[C](C)C | 3.486 |
| C-C | CSCNC[C](C)C + [CH3] | 3.797 |
| C-H | [CH2]SCNCC(C)(C)C + [H] | 4.039 |
| C-H | CS[CH]NCC(C)(C)C + [H] | 3.868 |
| N-H | CSC[N]CC(C)(C)C + [H] | 4.068 |
| C-H | CSCN[CH]C(C)(C)C + [H] | 4.038 |
| C-H | [CH2]C(C)(C)CNCSC + [H] | 4.437 |

C[Si](C)(C)c1ccccc1CC(=O)C1(O)CS1

| bond | radicals formed | enthalpy of homolysis (eV) |
| --- | --- | --- |
| C-Si | [CH3] + C[Si](C)c1ccccc1CC(=O)C1(O)CS1 | 3.963 |
| C-Si | C[Si](C)C + O=C(Cc1[c]cccc1)C1(O)CS1 | 4.443 |
| C-C | C[Si](C)(C)c1[c]cccc1 + [CH2]C(=O)C1(O)CS1 | 4.036 |
| C-C | [CH2]c1ccccc1[Si](C)(C)C + O=[C]C1(O)CS1 | 3.262 |
| C-C | C[Si](C)(C)c1ccccc1C[C]=O + O[C]1CS1 | 3.768 |
| C-O | C[Si](C)(C)c1ccccc1CC(=O)[C]1CS1 + [OH] | 4.022 |
| C-H | [CH2][Si](C)(C)c1ccccc1CC(=O)C1(O)CS1 + [H] | 4.361 |
| C-H | C[Si](C)(C)c1[c]cccc1CC(=O)C1(O)CS1 + [H] | 4.789 |
| C-H | C[Si](C)(C)c1c[c]ccc1CC(=O)C1(O)CS1 + [H] | 4.821 |
| C-H | C[Si](C)(C)c1cc[c]cc1CC(=O)C1(O)CS1 + [H] | 4.883 |
| C-H | C[Si](C)(C)c1ccc[c]c1CC(=O)C1(O)CS1 + [H] | 4.847 |
| C-H | C[Si](C)(C)c1ccccc1[CH]C(=O)C1(O)CS1 + [H] | 3.550 |

C#Cc1cnc(C=C)nc1

| bond | radicals formed | enthalpy of homolysis (eV) |
| --- | --- | --- |
| C-C | [C]#C + C=Cc1nc[c]cn1 | 6.127 |
| C-C | C#Cc1cn[c]nc1 + [CH]=C | 5.022 |
| C-H | [C]#Cc1cnc(C=C)nc1 + [H] | 5.700 |
| C-H | C#Cc1[c]nc(C=C)nc1 + [H] | 4.640 |
| C-H | C#Cc1cnc([C]=C)nc1 + [H] | 4.883 |
| C-H | [CH]=Cc1ncc(C#C)cn1 + [H] | 4.880 |

CP(C)CC(=O)C(F)(F)F

| bond | radicals formed | enthalpy of homolysis (eV) |
| --- | --- | --- |
| C-P | [CH3] + C[P]CC(=O)C(F)(F)F | 3.221 |
| C-P | C[P]C + [CH2]C(=O)C(F)(F)F | 2.931 |
| C-C | [CH2]P(C)C + O=[C]C(F)(F)F | 3.648 |
| C-C | CP(C)C[C]=O + F[C](F)F | 3.635 |
| C-F | CP(C)CC(=O)[C](F)F + [F] | 5.062 |
| C-H | [CH2]P(C)CC(=O)C(F)(F)F + [H] | 4.231 |
| C-H | CP(C)[CH]C(=O)C(F)(F)F + [H] | 3.750 |

C=CCC(C=C)OC=Cc1ccncc1

| bond | radicals formed | enthalpy of homolysis (eV) |
| --- | --- | --- |
| C-C | [CH]=C + [CH2]C(C=C)OC=Cc1ccncc1 | 4.424 |
| C-C | [CH2]C=C + C=C[CH]OC=Cc1ccncc1 | 2.606 |
| C-C | C=CC[CH]OC=Cc1ccncc1 + [CH]=C | 4.270 |
| C-O | C=C[CH]CC=C + [O]C=Cc1ccncc1 | 2.045 |
| C-O | C=CCC([O])C=C + [CH]=Cc1ccncc1 | 4.439 |
| C-C | [CH]=COC(C=C)CC=C + [c]1ccncc1 | 5.155 |
| C-H | [CH]=CCC(C=C)OC=Cc1ccncc1 + [H] | 4.836 |
| C-H | C=[C]CC(C=C)OC=Cc1ccncc1 + [H] | 4.699 |
| C-H | C=C[CH]C(C=C)OC=Cc1ccncc1 + [H] | 3.855 |
| C-H | C=CC[C](C=C)OC=Cc1ccncc1 + [H] | 3.675 |
| C-H | C=[C]C(CC=C)OC=Cc1ccncc1 + [H] | 4.755 |
| C-H | [CH]=CC(CC=C)OC=Cc1ccncc1 + [H] | 4.847 |
| C-H | C=CCC(C=C)O[C]=Cc1ccncc1 + [H] | 4.713 |
| C-H | C=CCC(C=C)OC=[C]c1ccncc1 + [H] | 4.611 |
| C-H | C=CCC(C=C)OC=Cc1[c]cncc1 + [H] | 4.895 |
| C-H | C=CCC(C=C)OC=Cc1c[c]ncc1 + [H] | 4.647 |